**Enthalpies of isomers (calculated, isolated molecules, 298.15 K, ±0.4 kcal/mol)**

**C6H11F3N2**

isomer,enthalpy above the lowest of these (kcal/mol)
CN(/C=C/CN)CC(F)(F)F,0.5
CN(C)C/N=C/CC(F)(F)F,0.0

**C12H21NOS2**

isomer,enthalpy above the lowest of these (kcal/mol)
C1C[C@@H](OC[C@H]2CNC[C@@H]3CSC[C@@H]23)CS1,2.1
C1C[C@@H](OC[C@@H]2CNC[C@H]3CSC[C@H]23)CS1,0.7
C1C[C@@H](OC[C@@H]2CNC[C@H]3CSC[C@@H]23)CS1,0.0
C1C[C@@H](OC[C@@H]2CNC[C@@H]3CSC[C@@H]32)CS1,0.4